# Tautomers, computed (isolated molecules, 298.15 K, ±2 kJ/mol)

tautomer A	tautomer B	ΔH (A to B) (kJ/mol)	ΔG (A to B) (kJ/mol)	B at equilibrium (%)
C=C(O)ON1CCN(F)CC1	CC(=O)ON1CCN(F)CC1	-98.0	-101.2	>99
C=C(O)ON1CCN(N(C)C)CC1	CC(=O)ON1CCN(N(C)C)CC1	-90.9	-95.1	>99